## Bonds broken and formed, calculated (isolated molecules, 298.15 K, bond dissociation enthalpies in kcal/mol, machine-learned potential, ±0.6 kcal/mol)

CC(=O)C=CCC(C)(C)C + bromine (BrBr) -> CC(C)(C)CBr + CC(=O)C=CBr: ΔH -3.5 kcal/mol
  broken: C-C in CC(=O)C=CCC(C)(C)C 102.0, Br-Br in bromine (BrBr) 46.0
  formed: C-Br in CC(C)(C)CBr 72.3, C-Br in CC(=O)C=CBr 79.2

CC(=O)OCC(=O)Nc1cccc(S(C)(=O)=O)c1 + hydrogen peroxide (OO) -> CS(=O)(=O)c1cccc(NC(=O)CO)c1 + peracetic acid (CC(=O)OO): ΔH -2.9 kcal/mol
  broken: C-O in CC(=O)OCC(=O)Nc1cccc(S(C)(=O)=O)c1 84.6, O-O in hydrogen peroxide (OO) 50.1
  formed: C-O in CS(=O)(=O)c1cccc(NC(=O)CO)c1 91.8, O-O in peracetic acid (CC(=O)OO) 45.8